Electron affinities of radicals, computed (isolated molecules, 298.15 K, ±0.6 kcal/mol)

radical,anion,electron affinity (kcal/mol)
C=C(C)[C](C#N)CCc1ccccc1,C=C(C)[C-](C#N)CCc1ccccc1,40.9
O=C([CH]c1ccco1)Oc1ccccc1,O=C([CH-]c1ccco1)Oc1ccccc1,48.2
O=C([CH]C=Cc1cccc(OCn2ccnc2)c1)c1nncs1,O=C([CH-]C=Cc1cccc(OCn2ccnc2)c1)c1nncs1,58.8
[C]#CC1CCC(F)C1,[C-]#CC1CCC(F)C1,71.1